# Computed electron affinities of radicals (gas phase, 298.15 K, machine-learned potential, ±1.8 kJ/mol)

| radical | anion | electron affinity (kJ/mol) |
| --- | --- | --- |
| NCC1C[C]1C(N)=O | NCC1C[C-]1C(N)=O | 162 |
| [NH]C(=O)C1CC1CN | [NH-]C(=O)C1CC1CN | 284 |
| [O]C(=O)C1CC1 | O=C([O-])C1CC1 | 325 |
| O=C(O)[C]1CC1 | O=C(O)[C-]1CC1 | 167 |
| [O]C(=O)C1CC1F | O=C([O-])C1CC1F | 353 |
| O=C(O)[C]1CC1F | O=C(O)[C-]1CC1F | 224 |
| [O]C(=O)CC1CC1 | O=C([O-])CC1CC1 | 325 |
| O=C(O)[CH]C1CC1 | O=C(O)[CH-]C1CC1 | 150 |